## Bond dissociation enthalpy by substituent, calculated (gas phase, 298.15 K, from a machine-learned potential, ±0.02 eV)

substituent,molecule,product,bond dissociation enthalpy (eV)
tert-butyl,CC(C)(C)c1cnccc1-c1ccccc1,CC(C)(C)c1[c]nccc1-c1ccccc1 + [H],4.529
methoxy,COc1cnccc1-c1ccccc1,COc1[c]nccc1-c1ccccc1 + [H],4.563
dimethylamino,CN(C)c1cnccc1-c1ccccc1,CN(C)c1[c]nccc1-c1ccccc1 + [H],4.566
isopropyl,CC(C)c1cnccc1-c1ccccc1,CC(C)c1[c]nccc1-c1ccccc1 + [H],4.586
amino,Nc1cnccc1-c1ccccc1,Nc1[c]nccc1-c1ccccc1 + [H],4.611
vinyl,C=Cc1cnccc1-c1ccccc1,C=Cc1[c]nccc1-c1ccccc1 + [H],4.615
aminomethyl,NCc1cnccc1-c1ccccc1,NCc1[c]nccc1-c1ccccc1 + [H],4.623
mercapto,Sc1cnccc1-c1ccccc1,Sc1[c]nccc1-c1ccccc1 + [H],4.633
ethyl,CCc1cnccc1-c1ccccc1,CCc1[c]nccc1-c1ccccc1 + [H],4.637
methyl,Cc1cnccc1-c1ccccc1,Cc1[c]nccc1-c1ccccc1 + [H],4.640
acetamido,CC(=O)Nc1cnccc1-c1ccccc1,CC(=O)Nc1[c]nccc1-c1ccccc1 + [H],4.643
carbamoyl,NC(=O)c1cnccc1-c1ccccc1,NC(=O)c1[c]nccc1-c1ccccc1 + [H],4.648
hydroxymethyl,OCc1cnccc1-c1ccccc1,OCc1[c]nccc1-c1ccccc1 + [H],4.649
phenyl,c1ccc(-c2ccncc2-c2ccccc2)cc1,[c]1nccc(-c2ccccc2)c1-c1ccccc1 + [H],4.650
cyclopropyl,c1ccc(-c2ccncc2C2CC2)cc1,[c]1nccc(-c2ccccc2)c1C1CC1 + [H],4.651
hydroxy,Oc1cnccc1-c1ccccc1,Oc1[c]nccc1-c1ccccc1 + [H],4.655
H,c1ccc(-c2ccncc2)cc1 ((4-pyridyl)benzene),[c]1cc(-c2ccccc2)ccn1 + [H],4.656
trifluoromethyl,FC(F)(F)c1cnccc1-c1ccccc1,FC(F)(F)c1[c]nccc1-c1ccccc1 + [H],4.689
carboxy,O=C(O)c1cnccc1-c1ccccc1,O=C(O)c1[c]nccc1-c1ccccc1 + [H],4.689
acetoxy,CC(=O)Oc1cnccc1-c1ccccc1,CC(=O)Oc1[c]nccc1-c1ccccc1 + [H],4.691
fluoro,Fc1cnccc1-c1ccccc1,Fc1[c]nccc1-c1ccccc1 + [H],4.691
methylthio,CSc1cnccc1-c1ccccc1,CSc1[c]nccc1-c1ccccc1 + [H],4.691
ethynyl,C#Cc1cnccc1-c1ccccc1,C#Cc1[c]nccc1-c1ccccc1 + [H],4.694
bromo,Brc1cnccc1-c1ccccc1,Brc1[c]nccc1-c1ccccc1 + [H],4.699
acetyl,CC(=O)c1cnccc1-c1ccccc1,CC(=O)c1[c]nccc1-c1ccccc1 + [H],4.700
chloro,Clc1cnccc1-c1ccccc1,Clc1[c]nccc1-c1ccccc1 + [H],4.703
methoxycarbonyl,COC(=O)c1cnccc1-c1ccccc1,COC(=O)c1[c]nccc1-c1ccccc1 + [H],4.706
formyl,O=Cc1cnccc1-c1ccccc1,O=Cc1[c]nccc1-c1ccccc1 + [H],4.706
cyano,N#Cc1cnccc1-c1ccccc1,N#Cc1[c]nccc1-c1ccccc1 + [H],4.709
methylsulfonyl,CS(=O)(=O)c1cnccc1-c1ccccc1,CS(=O)(=O)c1[c]nccc1-c1ccccc1 + [H],4.711
nitro,O=[N+]([O-])c1cnccc1-c1ccccc1,O=[N+]([O-])c1[c]nccc1-c1ccccc1 + [H],4.733